Binding of pairs of molecules, calculated (gas phase, best geometry found, against the relaxed molecules far apart, from a machine-learned potential, ±0.4 kJ/mol)

pair: energy gained on contact (kJ/mol) | closest contact
[SiH3]C1CC1 with fluoroform (FC(F)F): 8.5 | C···H 2.73 Å
[SiH3][C@@H]1C=CC1 with thiophene (c1ccsc1): 14.0 | H···H 2.87 Å
C=C/C=C/Cl with OC=O: 21.0 | C···H 2.31 Å
C#CC/C=C/S with dimethylamine (CNC): 21.5 | H···N 2.23 Å
C#CN1CC1 with acetic acid (CC(=O)O): 23.7 | C···H 2.14 Å
CO[SiH2]OC with trimethylamine (CN(C)C): 30.8 | Si···N 2.27 Å
bromide ([Br-]) with dimethyl sulfide (CSC): 38.4 | Br···H 2.77 Å
CSNC(N)=S with water (O): 41.5 | H···O 1.92 Å